Geometry (calculated, isolated molecules, Å, at the energy minimum):

18
C6H9FS2
H -2.5876 0.9000 -1.4218
H 3.3823 -0.6561 -0.3046
C -0.9015 1.7189 -2.5554
S 3.0801 -0.8318 0.9880
H 0.9520 -1.6091 0.1601
C 1.2810 -0.7700 0.7691
H 0.9410 -0.0285 2.8045
C -0.8360 0.5537 -0.3384
F -1.5249 1.2971 -3.7242
H -1.0392 2.7991 -2.4920
H -0.7293 -1.7110 3.4349
S 0.8859 0.7810 -0.1068
C -1.5113 1.0152 -1.3956
H 0.1629 1.4982 -2.6371
H -1.3546 0.0669 0.4788
C 0.6408 -0.8089 2.1152
H -0.5711 -2.4963 1.7679
C -0.2705 -1.7186 2.4574

Structure: C=C[C@H](S)S/C=C\CF

39
C14H17BrN2O5
C -1.1338 0.5644 -1.7811
H -3.0310 -1.6224 1.4008
H -0.6782 3.7790 -0.8035
H 0.3353 -2.0955 -3.5257
H -1.0162 1.1942 -2.6567
H 0.7005 -2.6671 0.3044
H -2.1847 0.5532 -1.4947
Br 2.2529 -0.9809 -1.4088
C -0.0832 -1.0954 -3.4291
C 1.3123 -1.0394 2.3138
H 0.3838 -1.3166 2.8114
C 0.3137 -1.2058 -0.8484
C -1.2986 -0.5196 1.0183
O 0.1681 -2.5177 -0.5015
C 3.1078 -0.2723 4.1332
C -0.0008 -0.1503 0.2703
C 2.2860 -0.6288 3.3282
C -0.6251 -0.8680 -2.0277
H 3.8234 0.0381 4.8538
O -1.0394 2.0055 0.2197
C 1.0813 0.1121 1.3326
C -1.5109 3.1807 -0.4303
O 1.7429 -2.2401 1.6624
C -1.5935 0.2751 2.1867
H -2.1863 2.9333 -1.2493
C -2.1702 -1.5034 0.7586
H -2.0455 3.7416 0.3276
N 0.9050 1.8709 -1.0842
H 2.5945 -2.0606 1.2481
H -0.8992 -0.9950 -4.1449
H -2.0358 -2.2023 -0.0475
C -0.3701 1.1110 -0.5801
O 1.1280 1.8989 -2.2824
H 2.0269 0.3573 0.8590
O 1.5551 2.4519 -0.2348
N -1.8294 0.8514 3.1631
H 0.6856 -0.3680 -3.6766
H 0.7855 0.9895 1.9079
H -1.4568 -1.5590 -1.8925

Structure: C#C[C@H](O)C[C@]1(C(=C)C#N)[C@](O)(Br)[C@H](C)C[C@]1(OC)[N+](=O)[O-]

39
C14H17BrN2O5
C 1.0187 2.5764 -0.4168
O 0.9425 -1.3292 1.8613
C 0.4177 1.2231 -0.8253
H 1.5276 -2.0865 1.9628
H 0.1149 -1.2340 -2.1742
H 2.1722 -1.0840 -1.1925
H -1.5425 5.2437 0.0815
O 1.8935 2.9219 -1.4889
C 0.0103 3.6201 -0.2176
C 0.0618 0.2365 0.3206
C 1.2707 -0.6596 0.7014
H 1.5887 2.4737 0.5065
C -0.7998 4.4987 -0.0629
H 0.9438 0.8866 2.9020
C -1.9009 1.5581 1.2095
H 1.4058 -3.5283 0.4556
H -2.3063 -1.7808 -2.3601
Br 2.9926 0.3004 1.0130
C -0.5975 0.9949 1.4584
H -3.2871 -1.8469 -0.8699
N -2.9392 2.0441 1.0487
H -0.4778 1.4070 -1.4137
H -3.5712 -0.5658 -2.0621
H 2.3185 -3.4998 -1.0433
C 2.0966 -2.9324 -0.1415
H 2.0974 3.8567 -1.4107
N -1.4505 -1.7959 0.7878
C 0.1020 -1.6958 -1.1880
C -2.8139 -1.1876 -1.5989
H 1.1566 0.7662 -1.4807
C -0.0292 1.2669 2.6384
O -1.1694 -2.9847 0.7746
O -2.2221 -1.2666 1.5603
H 3.0351 -2.7996 0.3995
H -0.5572 1.8750 3.3577
H -0.2320 -2.7235 -1.2853
C 1.4878 -1.5918 -0.5179
C -0.8459 -0.8694 -0.3267
O -1.9124 -0.2880 -0.9624

Structure: C#C[C@H](O)C[C@]1(C(=C)C#N)[C@](O)(Br)[C@@H](C)C[C@@]1(OC)[N+](=O)[O-]